Heats of reaction (computed, isolated molecules, 298.15 K, ±0.4 to 1 kcal/mol):

| reaction | heat of reaction (kcal/mol) |
| --- | --- |
| C#Cc1cccc(NCC(=O)O)c1 + chlorine (ClCl) → C#Cc1cccc(NC(Cl)C(=O)O)c1 + hydrogen chloride (Cl) | -29.5 |
| C#Cc1cccc(NCC(=O)O)c1 + nitric acid (O[N+](=O)[O-]) → C#Cc1ccc([N+](=O)[O-])c(NCC(=O)O)c1 + water (O) | -30.7 |
| C#Cc1cccc(NCC(=O)O)c1 + methane (C) → acetylene (C#C) + Cc1cccc(NCC(=O)O)c1 | 8.3 |
| C#Cc1cccc(NCC(=O)O)c1 → C#Cc1cccc(NC)c1 + carbon dioxide (O=C=O) | -5.9 |
| C#Cc1cccc(NCC(=O)O)c1 + methanol (CO) → C#Cc1cccc(NCC(=O)OC)c1 + water (O) | -5.2 |
| C#Cc1cccc(NCC(=O)O)c1 + chlorine (ClCl) → C#Cc1cc(Cl)cc(NCC(=O)O)c1 + hydrogen chloride (Cl) | -29.2 |
| C#Cc1cccc(NCC(=O)O)c1 + methylamine (CN) → C#Cc1cccc(NCC(=O)NC)c1 + water (O) | -8.3 |
| C#Cc1cccc(NCC(=O)O)c1 + nitric acid (O[N+](=O)[O-]) → C#Cc1cc(NCC(=O)O)ccc1[N+](=O)[O-] + water (O) | -26.9 |
| O=c1ccoc(F)c1 + chlorine (ClCl) → O=c1ccoc(F)c1Cl + hydrogen chloride (Cl) | -23.4 |
| O=c1ccoc(F)c1 + chlorine (ClCl) → O=c1cc(F)oc(Cl)c1 + hydrogen chloride (Cl) | -26.1 |
| O=c1ccoc(F)c1 + nitric acid (O[N+](=O)[O-]) → O=c1cc(F)occ1[N+](=O)[O-] + water (O) | -19.4 |
| O=c1ccoc(F)c1 + nitric acid (O[N+](=O)[O-]) → O=c1ccoc(F)c1[N+](=O)[O-] + water (O) | -16.7 |
| C=CCC(N)CCl + hydrogen chloride (Cl) → CC(Cl)CC(N)CCl | -17.1 |
| C=CCC(N)CCl + water (O) → NC(CCl)CCCO | -8.9 |
| C=CCC(N)CCl → C=CCC(=C)N + hydrogen chloride (Cl) | 9.3 |
| C=CCC(N)CCl + hydrogen bromide (Br) → CC(Br)CC(N)CCl | -19.2 |
| C=CCC(N)CCl + methane (C) → C=CCC(C)N + chloromethane (CCl) | 5.5 |
| C=CCC(N)CCl + methane (C) → propene (C=CC) + CC(N)CCl | 2.8 |
| C=CCC(N)CCl + water (O) → CC(O)CC(N)CCl | -14.1 |
| C=CCC(N)CCl + hydrogen ([H][H]) → CCCC(N)CCl | -29.4 |
| C=C(O)CN + hydrogen bromide (Br) → NCC(O)CBr | -12.3 |
| C=C(O)CN + methane (C) → vinyl alcohol (C=CO) + ethylamine (CCN) | 9.3 |
| C=C(O)CN + bromine (BrBr) → NCC(O)(Br)CBr | -29.9 |
| C=C(O)CN + water (O) → CC(O)(O)CN | -19.1 |
| C=C(O)CN + hydrogen bromide (Br) → CC(O)(Br)CN | -21.0 |
| C=C(O)CN + chlorine (ClCl) → C=C(O)C(N)Cl + hydrogen chloride (Cl) | -32.1 |
| C=C(O)CN + hydrogen ([H][H]) → CC(O)CN | -26.2 |
| C=C(O)CN + water (O) → NCC(O)CO | -5.9 |
| N#CC(O)C(=O)OCBr + hydrogen chloride (Cl) → N#CC(O)C(=O)OCCl + hydrogen bromide (Br) | 1.4 |
| N#CC(O)C(=O)OCBr + chlorine (ClCl) → N#CC(O)(Cl)C(=O)OCBr + hydrogen chloride (Cl) | -25.4 |
| N#CC(O)C(=O)OCBr + methane (C) → CC(O)C#N + O=COCBr | 5.3 |
| N#CC(O)C(=O)OCBr + chlorine (ClCl) → N#CC(O)C(=O)OC(Cl)Br + hydrogen chloride (Cl) | -23.4 |
| N#CC(O)C(=O)OCBr + methane (C) → CC(=O)OCBr + N#CCO | 1.7 |
| N#CC(O)C(=O)OCBr + ammonia (N) → N#CC(O)C(=O)OCN + hydrogen bromide (Br) | -4.9 |
| N#CC(O)C(=O)OCBr + water (O) → N#CC(O)C(=O)O + OCBr | 0.3 |
| N#CC(O)C(=O)OCBr + water (O) → NC(=O)C(O)C(=O)OCBr | -25.8 |
| oxiranylcyclopentane (C1CCC(C2CO2)C1) + water (O) → OCC(O)C1CCCC1 | -22.3 |
| oxiranylcyclopentane (C1CCC(C2CO2)C1) + chlorine (ClCl) → ClC1(C2CO2)CCCC1 + hydrogen chloride (Cl) | -33.5 |
| oxiranylcyclopentane (C1CCC(C2CO2)C1) + chlorine (ClCl) → ClC1CCCC1C1CO1 + hydrogen chloride (Cl) | -32.1 |
| OB(O)c1ncco1 + chlorine (ClCl) → OB(O)c1nc(Cl)co1 + hydrogen chloride (Cl) | -26.6 |
| OB(O)c1ncco1 + nitric acid (O[N+](=O)[O-]) → O=[N+]([O-])c1coc(B(O)O)n1 + water (O) | -30.8 |
| OB(O)c1ncco1 + nitric acid (O[N+](=O)[O-]) → O=[N+]([O-])c1cnc(B(O)O)o1 + water (O) | -22.8 |
| OB(O)c1ncco1 + chlorine (ClCl) → OB(O)c1ncc(Cl)o1 + hydrogen chloride (Cl) | -31.7 |
| CSc1cccc(NC(=O)CC(C)C)c1 + chlorine (ClCl) → CSc1cccc(NC(=O)CC(C)C)c1Cl + hydrogen chloride (Cl) | -27.7 |
| CSc1cccc(NC(=O)CC(C)C)c1 + nitric acid (O[N+](=O)[O-]) → CSc1cccc(NC(=O)CC(C)C)c1[N+](=O)[O-] + water (O) | -24.7 |
| CSc1cccc(NC(=O)CC(C)C)c1 + nitric acid (O[N+](=O)[O-]) → CSc1cc(NC(=O)CC(C)C)cc([N+](=O)[O-])c1 + water (O) | -30.3 |
| CSc1cccc(NC(=O)CC(C)C)c1 + chlorine (ClCl) → CSc1cc(NC(=O)CC(C)C)ccc1Cl + hydrogen chloride (Cl) | -26.8 |
| CSc1cccc(NC(=O)CC(C)C)c1 + water (O) → CC(C)CC(=O)O + CSc1cccc(N)c1 | 3.5 |
| CSc1cccc(NC(=O)CC(C)C)c1 + chlorine (ClCl) → CSc1cccc(NC(=O)C(Cl)C(C)C)c1 + hydrogen chloride (Cl) | -29.4 |
| CSc1cccc(NC(=O)CC(C)C)c1 + methane (C) → ethane (CC) + CCCC(=O)Nc1cccc(SC)c1 | 4.5 |
| CSc1cccc(NC(=O)CC(C)C)c1 + hydrogen peroxide (OO) → CC(C)CC(=O)Nc1cccc(S(C)=O)c1 + water (O) | -50.7 |
| COC(=O)c1ccc2c(c1)SC(Br)C2 + hydrogen peroxide (OO) → COC(=O)c1ccc2c(c1)S(=O)C(Br)C2 + water (O) | -46.5 |
| COC(=O)c1ccc2c(c1)SC(Br)C2 + chlorine (ClCl) → COC(=O)c1ccc2c(c1)SC(Cl)(Br)C2 + hydrogen chloride (Cl) | -23.8 |
| COC(=O)c1ccc2c(c1)SC(Br)C2 + ammonia (N) → COC(=O)c1ccc2c(c1)SC(N)C2 + hydrogen bromide (Br) | 0.6 |
| COC(=O)c1ccc2c(c1)SC(Br)C2 + hydrogen chloride (Cl) → COC(=O)c1ccc2c(c1)SC(Cl)C2 + hydrogen bromide (Br) | 2.2 |
| COC(=O)c1ccc2c(c1)SC(Br)C2 + chlorine (ClCl) → COC(=O)c1ccc2c(c1)SC(Br)C2Cl + hydrogen chloride (Cl) | -25.9 |
| COC(=O)c1ccc2c(c1)SC(Br)C2 + nitric acid (O[N+](=O)[O-]) → COC(=O)c1cc2c(c([N+](=O)[O-])c1)CC(Br)S2 + water (O) | -28.2 |
| COC(=O)c1ccc2c(c1)SC(Br)C2 + nitric acid (O[N+](=O)[O-]) → COC(=O)c1ccc2c(c1[N+](=O)[O-])SC(Br)C2 + water (O) | -23.2 |
| COC(=O)c1ccc2c(c1)SC(Br)C2 + chlorine (ClCl) → COC(=O)c1ccc2c(c1Cl)SC(Br)C2 + hydrogen chloride (Cl) | -23.9 |
| C1CCC2CCC2NC1 + chlorine (ClCl) → ClC1CCCC2CCC2N1 + hydrogen chloride (Cl) | -35.6 |
| C1CCC2CCC2NC1 + hydrogen ([H][H]) → CC1CCCCNC1C | -32.4 |
| C1CCC2CCC2NC1 + chlorine (ClCl) → ClC1CCNC2CCC2C1 + hydrogen chloride (Cl) | -32.0 |
| C1CCC2CCC2NC1 + hydrogen ([H][H]) → CCC1CCCCNC1 | -29.4 |
| CC(C)COC(=O)C=CC(N)=O + hydrogen chloride (Cl) → CC(C)COC(=O)C(Cl)CC(N)=O | -12.0 |
| CC(C)COC(=O)C=CC(N)=O + chlorine (ClCl) → CC(C)C(Cl)OC(=O)C=CC(N)=O + hydrogen chloride (Cl) | -30.2 |
| CC(C)COC(=O)C=CC(N)=O + bromine (BrBr) → CC(C)COC(=O)C(Br)C(Br)C(N)=O | -22.2 |
| CC(C)COC(=O)C=CC(N)=O + hydrogen chloride (Cl) → CC(C)COC(=O)CC(Cl)C(N)=O | -13.0 |
| CC(C)COC(=O)C=CC(N)=O + hydrogen bromide (Br) → CC(C)COC(=O)CC(Br)C(N)=O | -15.8 |
| CC(C)COC(=O)C=CC(N)=O + water (O) → CC(C)CO + NC(=O)C=CC(=O)O | 5.4 |
| CC(C)COC(=O)C=CC(N)=O + methane (C) → isobutane (CC(C)C) + COC(=O)C=CC(N)=O | 5.5 |
| CC(C)COC(=O)C=CC(N)=O + methane (C) → C=CC(=O)OCC(C)C + acetamide (CC(N)=O) | 4.6 |
| CSC1CCC(N(C)C)C1 + chlorine (ClCl) → CN(C)C1CCC(SCCl)C1 + hydrogen chloride (Cl) | -27.5 |
| CSC1CCC(N(C)C)C1 + chlorine (ClCl) → CSC1(Cl)CCC(N(C)C)C1 + hydrogen chloride (Cl) | -31.9 |
| CSC1CCC(N(C)C)C1 + hydrogen peroxide (OO) → CN(C)C1CCC(S(C)=O)C1 + water (O) | -54.0 |